# Computed conformers (gas phase, atoms numbered as in the SMILES, hydrogens last, machine-learned potential, ±0.4 kJ/mol)

## O=Cc1cccc(NC[N+](=O)[O-])c1

conformer,shape,relative energy (kJ/mol)
1,O1-C2-C3-C4 -179°; C6-C7-N8-C9 -13°; C7-N8-C9-N10 -65°; N8-C9-N10-O11 154°,0.00
2,O1-C2-C3-C4 178°; C6-C7-N8-C9 167°; C7-N8-C9-N10 -67°; N8-C9-N10-O11 -23°,0.03
3,O1-C2-C3-C4 1°; C6-C7-N8-C9 11°; C7-N8-C9-N10 66°; N8-C9-N10-O11 -155°,1.98

## CS(=O)(=O)[C@@H]1CC[C@H](CO)C1

conformer,shape,relative energy (kJ/mol)
1,C1-S2-C5-C6 -55°; C7-C8-C9-O10 -49°; C8-C9-O10-H23 -67°; hydrogen bond O10-H···O4 1.95 Å,0.00
2,C1-S2-C5-C6 -180°; C7-C8-C9-O10 -76°; C8-C9-O10-H23 40°; hydrogen bond O10-H···O4 2.02 Å,4.59
3,C1-S2-C5-C6 179°; C7-C8-C9-O10 -178°; C8-C9-O10-H23 180°,7.66
4,C1-S2-C5-C6 -176°; C7-C8-C9-O10 180°; C8-C9-O10-H23 154°,8.17
5,C1-S2-C5-C6 -69°; C7-C8-C9-O10 -180°; C8-C9-O10-H23 176°,9.94

## CP(C)N1CC[C@@H]2[C@@H](/C(=N/O)NO)CO[C@@H]2C1

conformer,shape,relative energy (kJ/mol)
1,C1-P2-N4-C5 151°; C7-C8-C9-N10 94°; C9-N10-O11-H30 177°; C8-C9-N12-O13 31°; C9-N12-O13-H32 -125°; P2 on N4 equatorial; C8 on C7 equatorial; O15 on C16 axial,0.00
2,C1-P2-N4-C5 -40°; C7-C8-C9-N10 13°; C9-N10-O11-H30 -176°; C8-C9-N12-O13 -31°; C9-N12-O13-H32 124°; P2 on N4 equatorial; C8 on C7 equatorial; O15 on C16 axial,1.45
3,C1-P2-N4-C5 -42°; C7-C8-C9-N10 107°; C9-N10-O11-H30 -176°; C8-C9-N12-O13 -36°; C9-N12-O13-H32 124°; P2 on N4 equatorial; C8 on C7 equatorial; O15 on C16 axial,1.64
4,C1-P2-N4-C5 101°; C7-C8-C9-N10 -106°; C9-N10-O11-H30 -176°; C8-C9-N12-O13 -38°; C9-N12-O13-H32 117°; P2 on N4 equatorial; C8 on C7 axial; O15 on C16 equatorial,2.32
5,C1-P2-N4-C5 -61°; C7-C8-C9-N10 -120°; C9-N10-O11-H30 -179°; C8-C9-N12-O13 129°; C9-N12-O13-H32 77°; P2 on N4 equatorial; C8 on C7 axial; O15 on C16 equatorial; hydrogen bond O13-H···O11 2.01 Å,13.53

## CP(C)N1CC[C@@H]2[C@@H](/C(=N\O)NO)CO[C@@H]2C1

conformer,shape,relative energy (kJ/mol)
1,C1-P2-N4-C5 -158°; C7-C8-C9-N10 59°; C9-N10-O11-H30 179°; C8-C9-N12-O13 60°; C9-N12-O13-H32 -130°; P2 on N4 equatorial; C8 on C7 axial; O15 on C16 equatorial,0.00
2,C1-P2-N4-C5 -62°; C7-C8-C9-N10 -96°; C9-N10-O11-H30 -172°; C8-C9-N12-O13 -167°; C9-N12-O13-H32 1°; P2 on N4 equatorial; C8 on C7 axial; O15 on C16 equatorial; hydrogen bond O13-H···N10 1.93 Å,1.08
3,C1-P2-N4-C5 -158°; C7-C8-C9-N10 -166°; C9-N10-O11-H30 175°; C8-C9-N12-O13 172°; C9-N12-O13-H32 -4°; P2 on N4 equatorial; C8 on C7 axial; O15 on C16 equatorial; hydrogen bond O13-H···N10 1.93 Å,1.23
4,C1-P2-N4-C5 -158°; C7-C8-C9-N10 61°; C9-N10-O11-H30 175°; C8-C9-N12-O13 171°; C9-N12-O13-H32 -2°; P2 on N4 equatorial; C8 on C7 axial; O15 on C16 equatorial; hydrogen bond O13-H···N10 1.93 Å,3.75
5,C1-P2-N4-C5 -61°; C7-C8-C9-N10 61°; C9-N10-O11-H30 176°; C8-C9-N12-O13 171°; C9-N12-O13-H32 -1°; P2 on N4 equatorial; C8 on C7 axial; O15 on C16 equatorial; hydrogen bond O13-H···N10 1.93 Å,4.95

## CP(C)N1CC[C@@H]2[C@@H](C1)OC[C@H]2/C(=N\O)NO

conformer,shape,relative energy (kJ/mol)
1,C1-P2-N4-C5 -60°; C11-C12-C13-N14 -65°; C13-N14-O15-H35 -176°; C12-C13-N16-O17 -173°; C13-N16-O17-H37 3°; P2 on N4 equatorial; C12 on C7 equatorial; O10 on C8 equatorial; hydrogen bond O17-H···N14 1.93 Å,0.00
2,C1-P2-N4-C5 142°; C11-C12-C13-N14 58°; C13-N14-O15-H35 -179°; C12-C13-N16-O17 -60°; C13-N16-O17-H37 129°; P2 on N4 axial; C12 on C7 equatorial; O10 on C8 equatorial,0.16
3,C1-P2-N4-C5 -60°; C11-C12-C13-N14 -155°; C13-N14-O15-H35 173°; C12-C13-N16-O17 166°; C13-N16-O17-H37 -1°; P2 on N4 equatorial; C12 on C7 equatorial; O10 on C8 equatorial; hydrogen bond O17-H···N14 1.93 Å,0.66
4,C1-P2-N4-C5 -42°; C11-C12-C13-N14 -76°; C13-N14-O15-H35 177°; C12-C13-N16-O17 174°; C13-N16-O17-H37 -3°; P2 on N4 axial; C12 on C7 equatorial; O10 on C8 equatorial; hydrogen bond O17-H···N14 1.94 Å,0.89
5,C1-P2-N4-C5 -42°; C11-C12-C13-N14 54°; C13-N14-O15-H35 -178°; C12-C13-N16-O17 62°; C13-N16-O17-H37 -130°; P2 on N4 axial; C12 on C7 equatorial; O10 on C8 equatorial,1.35

## CC/C(Cc1ccco1)=N\C

conformer,shape,relative energy (kJ/mol)
1,C1-C2-C3-C4 -100°; C2-C3-C4-C5 56°; C3-C4-C5-C6 -108°,0.00
2,C1-C2-C3-C4 84°; C2-C3-C4-C5 57°; C3-C4-C5-C6 -120°,3.20
3,C1-C2-C3-C4 -95°; C2-C3-C4-C5 -68°; C3-C4-C5-C6 -52°,3.30